**Computed conformers (gas phase, atoms numbered as in the SMILES, hydrogens last, ±0.1 kcal/mol)**

**O=CC[C@@H](C[N+](=O)[O-])C(=O)O**

conformer	shape	ΔE (kcal/mol)
1	O1-C2-C3-C4 -6°; C2-C3-C4-C5 -67°; C3-C4-C5-N6 -59°; C4-C5-N6-O7 110°; C3-C4-C9-O10 -146°	0.00
2	O1-C2-C3-C4 -4°; C2-C3-C4-C5 -65°; C3-C4-C5-N6 -58°; C4-C5-N6-O7 -69°; C3-C4-C9-O10 34°	0.16
3	O1-C2-C3-C4 1°; C2-C3-C4-C5 70°; C3-C4-C5-N6 -176°; C4-C5-N6-O7 -176°; C3-C4-C9-O10 -95°	0.51
4	O1-C2-C3-C4 -18°; C2-C3-C4-C5 158°; C3-C4-C5-N6 57°; C4-C5-N6-O7 -140°; C3-C4-C9-O10 8°	0.63
5	O1-C2-C3-C4 11°; C2-C3-C4-C5 161°; C3-C4-C5-N6 -62°; C4-C5-N6-O7 111°; C3-C4-C9-O10 -112°; hydrogen bond O11-H···O1 1.81 Å	1.48

**C[C@@H](C1CCCCC1)[C@@H]1CCc2ccccc2[C@@H]1OC(F)(F)F**

conformer	shape	ΔE (kcal/mol)
1	C1-C2-C3-C4 -60°; C1-C2-C9-C10 -178°; C17-C18-O19-C20 83°; C18-O19-C20-F21 -75°; C2 on C3 equatorial	0.00
2	C1-C2-C3-C4 -56°; C1-C2-C9-C10 54°; C17-C18-O19-C20 99°; C18-O19-C20-F21 -64°; C2 on C3 equatorial	0.40
3	C1-C2-C3-C4 40°; C1-C2-C9-C10 50°; C17-C18-O19-C20 65°; C18-O19-C20-F21 41°; C2 on C3 equatorial	1.85
4	C1-C2-C3-C4 87°; C1-C2-C9-C10 175°; C17-C18-O19-C20 76°; C18-O19-C20-F21 42°; C2 on C3 equatorial	2.07
5	C1-C2-C3-C4 179°; C1-C2-C9-C10 63°; C17-C18-O19-C20 92°; C18-O19-C20-F21 -57°; C2 on C3 equatorial	2.24

**C[C@@H](C1CCCCC1)[C@@H]1CCc2ccccc2[C@H]1OC(F)(F)F**

conformer	shape	ΔE (kcal/mol)
1	C1-C2-C3-C4 54°; C1-C2-C9-C10 176°; C17-C18-O19-C20 -129°; C18-O19-C20-F21 62°; C2 on C3 equatorial	0.00
2	C1-C2-C3-C4 -161°; C1-C2-C9-C10 83°; C17-C18-O19-C20 -68°; C18-O19-C20-F21 -164°; C2 on C3 equatorial	0.04
3	C1-C2-C3-C4 -60°; C1-C2-C9-C10 -76°; C17-C18-O19-C20 -138°; C18-O19-C20-F21 179°; C2 on C3 equatorial	0.76
4	C1-C2-C3-C4 -57°; C1-C2-C9-C10 53°; C17-C18-O19-C20 -111°; C18-O19-C20-F21 177°; C2 on C3 equatorial	1.20
5	C1-C2-C3-C4 42°; C1-C2-C9-C10 78°; C17-C18-O19-C20 -130°; C18-O19-C20-F21 -179°; C2 on C3 equatorial	1.31